# Geometry and vibrations, calculated (gas phase, Å, at the energy minimum)

## C#Cc1cccc(/C=C\CC2CC2)c1, C14H14

Harmonic vibrations (cm^-1): 23, 48, 59, 102, 120, 144, 176, 205, 259, 352, 367, 394, 424, 468, 478, 516, 535, 591, 622, 660, 671, 705, 723, 742, 783, 814, 829, 846, 907, 919, 930, 931, 945, 994, 997, 1009, 1014, 1049, 1064, 1077, 1110, 1138, 1151, 1169, 1186, 1203, 1226, 1242, 1257, 1282, 1308, 1322, 1342, 1417, 1442, 1453, 1472, 1481, 1516, 1519, 1619, 1646, 1694, 2164, 3009, 3086, 3138, 3140, 3146, 3159, 3159, 3178, 3195, 3203, 3210, 3227, 3240, 3462
Zero-point energy: 146.4 kcal/mol
Entropy at 298.15 K (vibrations below 60 cm^-1 counted as 60): 478.9 J/(mol K)
Rotational constants (GHz): 1.102, 0.347, 0.284

28
C#Cc1cccc(/C=C\CC2CC2)c1 C14H14
C -0.903 -1.995 -4.224
C -1.198 -1.128 -3.437
C -1.540 -0.103 -2.499
C -2.830 0.433 -2.475
C -3.139 1.441 -1.571
C -2.176 1.909 -0.688
C -0.885 1.369 -0.680
C 0.108 1.888 0.276
C 1.013 1.182 0.965
C 1.194 -0.306 0.991
C 1.324 -0.812 2.408
C 2.127 -2.047 2.685
C 2.649 -0.697 3.105
C -0.576 0.372 -1.605
H -0.642 -2.758 -4.914
H -3.572 0.064 -3.168
H -4.134 1.863 -1.557
H -2.422 2.696 0.013
H 0.069 2.958 0.447
H 1.670 1.733 1.630
H 0.365 -0.807 0.490
H 2.105 -0.577 0.447
H 0.448 -0.661 3.025
H 2.605 -2.526 1.842
H 1.784 -2.719 3.456
H 2.659 -0.463 4.158
H 3.471 -0.283 2.539
H 0.427 -0.026 -1.657

## CS/C=C/C(=O)OCN, C5H9NO2S

Harmonic vibrations (cm^-1): 29, 60, 83, 87, 144, 179, 184, 222, 281, 293, 389, 402, 494, 711, 716, 751, 809, 850, 878, 936, 953, 970, 984, 990, 1016, 1181, 1200, 1262, 1276, 1333, 1363, 1389, 1425, 1480, 1492, 1519, 1642, 1681, 1757, 3057, 3095, 3153, 3153, 3157, 3165, 3205, 3535, 3625
Zero-point energy: 89.4 kcal/mol
Entropy at 298.15 K (vibrations below 60 cm^-1 counted as 60): 437.9 J/(mol K)
Rotational constants (GHz): 5.632, 0.444, 0.415

18
CS/C=C/C(=O)OCN C5H9NO2S
C -0.936 -1.201 -4.069
S -1.168 0.284 -3.074
C -0.457 -0.235 -1.584
C -0.369 0.524 -0.484
C 0.261 -0.041 0.720
O 0.721 -1.156 0.815
O 0.265 0.848 1.728
C 0.874 0.366 2.961
N 0.840 1.370 3.959
H -1.354 -0.983 -5.048
H 0.120 -1.431 -4.175
H -1.467 -2.042 -3.633
H -0.059 -1.243 -1.552
H -0.741 1.537 -0.436
H 0.323 -0.514 3.282
H 1.898 0.082 2.736
H -0.106 1.645 4.177
H 1.355 2.191 3.677

## CS/C=C\C(=O)OCN, C5H9NO2S

Harmonic vibrations (cm^-1): 35, 73, 93, 117, 138, 162, 199, 239, 331, 364, 401, 434, 553, 680, 711, 749, 800, 815, 839, 935, 951, 956, 975, 986, 1009, 1182, 1198, 1252, 1262, 1357, 1389, 1393, 1434, 1482, 1491, 1519, 1620, 1680, 1743, 3051, 3094, 3144, 3151, 3152, 3167, 3218, 3537, 3626
Zero-point energy: 89.6 kcal/mol
Entropy at 298.15 K (vibrations below 60 cm^-1 counted as 60): 427.9 J/(mol K)
Rotational constants (GHz): 6.096, 0.521, 0.484

18
CS/C=C\C(=O)OCN C5H9NO2S
C -0.281 -3.413 2.344
S 0.003 -1.677 1.933
C -0.332 -1.766 0.238
C -0.282 -0.751 -0.644
C 0.082 0.604 -0.232
O 0.360 0.922 0.904
O 0.073 1.466 -1.263
C 0.430 2.834 -0.911
N 0.392 3.669 -2.055
H -0.100 -3.509 3.411
H 0.412 -4.059 1.810
H -1.307 -3.702 2.133
H -0.606 -2.751 -0.119
H -0.512 -0.926 -1.683
H 1.427 2.818 -0.481
H -0.276 3.179 -0.161
H 1.048 3.366 -2.759
H -0.530 3.698 -2.464

## C#CC[C@@H](C)OC(=O)CB(O)O, C7H11BO4

Harmonic vibrations (cm^-1): 22, 54, 59, 89, 104, 130, 170, 227, 240, 276, 337, 346, 370, 386, 423, 464, 488, 563, 595, 630, 649, 662, 749, 777, 808, 867, 889, 910, 916, 982, 996, 1035, 1096, 1121, 1123, 1158, 1174, 1190, 1263, 1316, 1340, 1388, 1392, 1397, 1421, 1446, 1464, 1483, 1499, 1510, 1749, 2180, 3037, 3049, 3053, 3093, 3107, 3132, 3134, 3148, 3464, 3697, 3854
Zero-point energy: 113.9 kcal/mol
Entropy at 298.15 K (vibrations below 60 cm^-1 counted as 60): 480.1 J/(mol K)
Rotational constants (GHz): 2.619, 0.344, 0.335

23
C#CC[C@@H](C)OC(=O)CB(O)O C7H11BO4
C -0.162 3.310 -3.356
C -0.588 2.490 -2.583
C -1.070 1.492 -1.632
C 0.012 1.097 -0.635
C 0.437 2.231 0.269
O -0.593 0.043 0.152
C 0.243 -0.806 0.757
O 1.451 -0.729 0.655
C -0.471 -1.841 1.569
B 0.262 -3.249 1.600
O -0.484 -4.330 1.954
O 1.578 -3.392 1.321
H 0.204 4.032 -4.043
H -1.398 0.602 -2.169
H -1.932 1.881 -1.089
H 0.871 0.680 -1.157
H 1.199 1.894 0.966
H -0.421 2.606 0.826
H 0.845 3.043 -0.330
H -1.511 -1.918 1.263
H -0.480 -1.470 2.599
H 0.048 -5.129 1.979
H 1.961 -2.536 1.082

## c1cc2c(CCC[C@@H]3CO[C@@H]4NC[C@@H]5OCCC[C@@]354)snc2cn1, C18H23N3O2S

Harmonic vibrations (cm^-1): 12, 22, 32, 65, 74, 111, 132, 154, 172, 184, 191, 196, 219, 239, 268, 282, 296, 358, 366, 377, 400, 410, 445, 474, 488, 494, 522, 530, 553, 570, 586, 611, 620, 644, 670, 690, 694, 743, 781, 796, 816, 827, 840, 852, 867, 893, 897, 911, 925, 939, 943, 945, 966, 979, 980, 997, 1006, 1020, 1029, 1052, 1059, 1072, 1081, 1092, 1105, 1124, 1146, 1147, 1167, 1177, 1182, 1209, 1215, 1216, 1220, 1240, 1247, 1263, 1269, 1277, 1297, 1311, 1313, 1320, 1330, 1335, 1349, 1359, 1363, 1371, 1379, 1384, 1395, 1401, 1411, 1422, 1429, 1433, 1436, 1457, 1466, 1482, 1489, 1491, 1501, 1506, 1509, 1513, 1523, 1530, 1552, 1642, 2861, 3003, 3012, 3018, 3028, 3036, 3038, 3047, 3048, 3058, 3066, 3068, 3082, 3087, 3091, 3093, 3100, 3104, 3110, 3174, 3184, 3202, 3553
Zero-point energy: 249.3 kcal/mol
Entropy at 298.15 K (vibrations below 60 cm^-1 counted as 60): 603.4 J/(mol K)
Rotational constants (GHz): 0.394, 0.139, 0.119

47
c1cc2c(CCC[C@@H]3CO[C@@H]4NC[C@@H]5OCCC[C@@]354)snc2cn1 C18H23N3O2S
C -2.881 -2.898 -0.754
C -2.547 -2.178 0.355
C -3.323 -1.025 0.654
C -3.233 -0.088 1.681
C -2.228 0.020 2.784
C -1.024 0.894 2.410
C -0.212 0.319 1.257
C 0.982 1.185 0.895
C 0.579 2.609 0.384
O 1.519 3.002 -0.640
C 2.569 2.080 -0.479
N 3.479 1.845 -1.566
C 4.080 0.530 -1.198
C 3.129 -0.122 -0.133
O 2.960 -1.514 -0.287
C 2.228 -1.890 -1.448
C 0.884 -1.195 -1.513
C 1.083 0.318 -1.499
C 1.885 0.748 -0.261
S -4.478 1.034 1.433
N -5.118 0.388 0.085
C -4.403 -0.703 -0.218
C -4.649 -1.542 -1.346
N -3.918 -2.591 -1.605
H -2.318 -3.780 -1.025
H -1.718 -2.480 0.979
H -2.709 0.423 3.676
H -1.883 -0.985 3.038
H -1.381 1.895 2.156
H -0.386 0.998 3.291
H -0.857 0.197 0.385
H 0.141 -0.679 1.535
H 1.606 1.300 1.787
H -0.414 2.605 -0.067
H 0.593 3.343 1.191
H 3.117 2.353 0.445
H 4.190 2.560 -1.622
H 4.159 -0.104 -2.079
H 5.081 0.639 -0.778
H 3.564 -0.009 0.860
H 2.806 -1.665 -2.351
H 2.121 -2.970 -1.379
H 0.366 -1.498 -2.424
H 0.273 -1.520 -0.670
H 0.125 0.837 -1.531
H 1.627 0.621 -2.394
H -5.466 -1.308 -2.017